# Computed conformers of C1C[C@@H]2CCN[C@@H]2CN1 (isolated molecules, atoms numbered as in the SMILES, hydrogens last, ±0.004 eV)

conformer: shape | relative energy (eV)
1: C4 on C3 equatorial; N6 on C7 axial | 0.000
2: C4 on C3 axial; N6 on C7 equatorial | 0.083
3: C4 on C3 equatorial; N6 on C7 axial | 0.109
4: differs in other angles | 0.170